**Vibrations of O=C(Nc1nsc(Br)n1)N[C@H]1CCN[C@@H](B(O)O/C=N\O)O1, C8H12BBrN6O5S, computed (isolated molecules, harmonic)**

Frequencies (harmonic, cm-1): 10, 15, 23, 38, 46, 64, 88, 91, 103, 119, 132, 147, 180, 195, 220, 253, 274, 284, 289, 324, 336, 345, 363, 397, 433, 469, 494, 518, 537, 543, 568, 569, 617, 626, 665, 679, 692, 742, 745, 769, 774, 800, 826, 844, 852, 886, 891, 922, 945, 955, 968, 995, 1026, 1039, 1058, 1088, 1109, 1150, 1175, 1191, 1199, 1229, 1257, 1271, 1280, 1306, 1337, 1344, 1357, 1385, 1386, 1392, 1427, 1430, 1442, 1454, 1489, 1500, 1519, 1538, 1580, 1614, 1712, 1788, 2977, 2984, 3028, 3057, 3103, 3137, 3234, 3516, 3534, 3636, 3793, 3853
Zero-point energy: 644 kJ/mol
Entropy at 298.15 K (vibrations below 60 cm^-1 counted as 60): 649.9 J/(mol K)
Rotational constants (GHz): 0.405, 0.067, 0.061